# Computed conformers (isolated molecules, atoms numbered as in the SMILES, hydrogens last, ±0.1 kcal/mol)

## CO[C@@H]1CC[C@@H](C[C@H](S)Cc2cccc3c2NCN3)[C@@H]1C

conformer: shape | relative energy (kcal/mol)
1: C1-O2-C3-C4 -164°; C5-C6-C7-C8 -173°; C6-C7-C8-S9 -169°; C7-C8-S9-H34 -57°; C7-C8-C10-C11 62° | 0.00
2: C1-O2-C3-C4 -81°; C5-C6-C7-C8 59°; C6-C7-C8-S9 -107°; C7-C8-S9-H34 175°; C7-C8-C10-C11 -178° | 1.37
3: C1-O2-C3-C4 -79°; C5-C6-C7-C8 86°; C6-C7-C8-S9 -59°; C7-C8-S9-H34 -60°; C7-C8-C10-C11 66° | 1.38
4: C1-O2-C3-C4 -80°; C5-C6-C7-C8 -69°; C6-C7-C8-S9 74°; C7-C8-S9-H34 172°; C7-C8-C10-C11 -167° | 2.00
5: C1-O2-C3-C4 -173°; C5-C6-C7-C8 -163°; C6-C7-C8-S9 60°; C7-C8-S9-H34 166°; C7-C8-C10-C11 -57° | 2.66

## CO[C@@H]1CC[C@H](C[C@H](S)Cc2cccc3c2NCN3)[C@@H]1C

1: C1-O2-C3-C4 -171°; C5-C6-C7-C8 -178°; C6-C7-C8-S9 -63°; C7-C8-S9-H34 -175°; C7-C8-C10-C11 -173° | 0.00
2: C1-O2-C3-C4 -69°; C5-C6-C7-C8 59°; C6-C7-C8-S9 -175°; C7-C8-S9-H34 17°; C7-C8-C10-C11 -179° | 1.75
3: C1-O2-C3-C4 -172°; C5-C6-C7-C8 60°; C6-C7-C8-S9 -159°; C7-C8-S9-H34 -177°; C7-C8-C10-C11 -66° | 1.85
4: C1-O2-C3-C4 -171°; C5-C6-C7-C8 180°; C6-C7-C8-S9 -61°; C7-C8-S9-H34 -150°; C7-C8-C10-C11 175° | 2.21
5: C1-O2-C3-C4 -68°; C5-C6-C7-C8 85°; C6-C7-C8-S9 -62°; C7-C8-S9-H34 -42°; C7-C8-C10-C11 -167° | 2.93

## CO[C@@H]1CC[C@@H](C[C@@H]2CCCCN2)[C@@H](CN)[C@H]1F

1: C1-O2-C3-C4 -82°; C5-C6-C7-C8 -175°; C6-C7-C8-C9 -177°; C6-C14-C15-N16 -87°; C14-C15-N16-H43 82°; O2 on C3 equatorial; C7 on C6 equatorial; C15 on C14 axial; F18 on C17 equatorial; C7 on C8 equatorial | 0.00
2: C1-O2-C3-C4 -153°; C5-C6-C7-C8 -84°; C6-C7-C8-C9 -170°; C6-C14-C15-N16 161°; C14-C15-N16-H43 42°; O2 on C3 equatorial; C7 on C6 equatorial; C15 on C14 axial; F18 on C17 equatorial; C7 on C8 equatorial | 2.71
3: C1-O2-C3-C4 -152°; C5-C6-C7-C8 -94°; C6-C7-C8-C9 57°; C6-C14-C15-N16 78°; C14-C15-N16-H43 82°; O2 on C3 equatorial; C7 on C6 equatorial; C15 on C14 axial; F18 on C17 equatorial; C7 on C8 equatorial | 2.95
4: C1-O2-C3-C4 -86°; C5-C6-C7-C8 -61°; C6-C7-C8-C9 -58°; C6-C14-C15-N16 155°; C14-C15-N16-H43 44°; O2 on C3 equatorial; C7 on C6 equatorial; C15 on C14 axial; F18 on C17 equatorial; C7 on C8 equatorial | 3.14
5: C1-O2-C3-C4 76°; C5-C6-C7-C8 -87°; C6-C7-C8-C9 -172°; C6-C14-C15-N16 -81°; C14-C15-N16-H43 81°; O2 on C3 equatorial; C7 on C6 equatorial; C15 on C14 axial; F18 on C17 equatorial; C7 on C8 equatorial | 3.30

## CO[C@@H]1CC[C@@H](C[C@H]2CCCCN2)[C@@H](CN)[C@@H]1F

1: C1-O2-C3-C4 -83°; C5-C6-C7-C8 -54°; C6-C7-C8-C9 -179°; C6-C14-C15-N16 -157°; C14-C15-N16-H43 -55°; O2 on C3 axial; C7 on C6 axial; C15 on C14 equatorial; F18 on C17 equatorial; C7 on C8 equatorial | 0.00
2: C1-O2-C3-C4 -148°; C5-C6-C7-C8 -135°; C6-C7-C8-C9 72°; C6-C14-C15-N16 -63°; C14-C15-N16-H43 179°; O2 on C3 axial; C7 on C6 axial; C15 on C14 equatorial; F18 on C17 equatorial; C7 on C8 equatorial | 0.07
3: C1-O2-C3-C4 -159°; C5-C6-C7-C8 -74°; C6-C7-C8-C9 -176°; C6-C14-C15-N16 -49°; C14-C15-N16-H43 -61° | 4.29
4: C1-O2-C3-C4 -154°; C5-C6-C7-C8 -52°; C6-C7-C8-C9 -174°; C6-C14-C15-N16 -54°; C14-C15-N16-H43 180° | 5.28
5: C1-O2-C3-C4 -148°; C5-C6-C7-C8 -55°; C6-C7-C8-C9 179°; C6-C14-C15-N16 -161°; C14-C15-N16-H43 -55° | 5.32

## CO[C@@H]1CC[C@@H](C[C@H]2Cc3ccccc32)OC1

1: C1-O2-C3-C4 -73°; C5-C6-C7-C8 -175°; C6-C7-C8-C9 73°; O2 on C3 equatorial; C7 on C6 equatorial | 0.00
2: C1-O2-C3-C4 -162°; C5-C6-C7-C8 -175°; C6-C7-C8-C9 73°; O2 on C3 equatorial; C7 on C6 equatorial | 0.12
3: C1-O2-C3-C4 -72°; C5-C6-C7-C8 -178°; C6-C7-C8-C9 176°; O2 on C3 equatorial; C7 on C6 equatorial | 0.43
4: C1-O2-C3-C4 -161°; C5-C6-C7-C8 -178°; C6-C7-C8-C9 176°; O2 on C3 equatorial; C7 on C6 equatorial | 0.54
5: C1-O2-C3-C4 -164°; C5-C6-C7-C8 -64°; C6-C7-C8-C9 83°; O2 on C3 equatorial; C7 on C6 equatorial | 1.20

## CO[C@@H]1CC[C@@H](CCC[C@@H]2CCCCO2)C1

1: C1-O2-C3-C4 -172°; C5-C6-C7-C8 -177°; C6-C7-C8-C9 179°; C7-C8-C9-C10 175°; C8-C9-C10-C11 62°; C9 on C10 equatorial | 0.00
2: C1-O2-C3-C4 -169°; C5-C6-C7-C8 -58°; C6-C7-C8-C9 -61°; C7-C8-C9-C10 179°; C8-C9-C10-C11 62°; C9 on C10 equatorial | 0.27
3: C1-O2-C3-C4 -79°; C5-C6-C7-C8 -64°; C6-C7-C8-C9 -175°; C7-C8-C9-C10 -74°; C8-C9-C10-C11 -167°; C9 on C10 equatorial | 0.53
4: C1-O2-C3-C4 -77°; C5-C6-C7-C8 -68°; C6-C7-C8-C9 -176°; C7-C8-C9-C10 175°; C8-C9-C10-C11 62°; C9 on C10 equatorial | 1.03
5: C1-O2-C3-C4 -79°; C5-C6-C7-C8 -179°; C6-C7-C8-C9 173°; C7-C8-C9-C10 64°; C8-C9-C10-C11 49°; C9 on C10 equatorial | 1.11